Electron affinities of radicals, calculated (isolated molecules, 298.15 K, ±0.019 eV)

| radical | anion | electron affinity (eV) |
| --- | --- | --- |
| CSc1csc(C[NH])n1 | CSc1csc(C[NH-])n1 | 1.556 |
| CCNC(=O)[CH]Br | CCNC(=O)[CH-]Br | 1.805 |
| O=C[CH]OC=O | O=C[CH-]OC=O | 2.245 |
| CC[N]C(=O)CBr | CC[N-]C(=O)CBr | 2.991 |
| N#Cc1nc([O])cs1 | N#Cc1nc([O-])cs1 | 3.001 |